Calculated conformers (isolated molecules, atoms numbered as in the SMILES, hydrogens last, from a machine-learned potential, ±0.4 kJ/mol)

**Cc1cccc([C@H](C)[C@@H]2[C@@H](Cl)CC[C@H]2S(N)(=O)=O)c1NN**

conformer: shape | relative energy (kJ/mol)
1: C5-C6-C7-C8 21°; C6-C7-C9-C10 -170°; C13-C14-S15-N16 174°; C14-S15-N16-H39 -77°; C6-C19-N20-N21 -110° | 0.0
2: C5-C6-C7-C8 46°; C6-C7-C9-C10 60°; C13-C14-S15-N16 -72°; C14-S15-N16-H39 -83°; C6-C19-N20-N21 -122°; hydrogen bond N20-H···O17 2.16 Å | 2.0
3: C5-C6-C7-C8 46°; C6-C7-C9-C10 56°; C13-C14-S15-N16 60°; C14-S15-N16-H39 113°; C6-C19-N20-N21 122°; hydrogen bond N20-H···O17 2.25 Å | 12.9
4: C5-C6-C7-C8 21°; C6-C7-C9-C10 -175°; C13-C14-S15-N16 -73°; C14-S15-N16-H39 -108°; C6-C19-N20-N21 -113°; hydrogen bond N21-H···O18 2.23 Å | 14.4

**Cc1cccc([C@H](C)c2cc(C(F)(F)F)c3nnsc3c2S)n1**

1: C5-C6-C7-C8 35°; C6-C7-C9-C10 90°; C10-C11-C12-F13 -117°; C20-C21-S22-H35 -143° | 0.0
2: C5-C6-C7-C8 -137°; C6-C7-C9-C10 61°; C10-C11-C12-F13 -121°; C20-C21-S22-H35 -6° | 6.8
3: C5-C6-C7-C8 -138°; C6-C7-C9-C10 -109°; C10-C11-C12-F13 118°; C20-C21-S22-H35 157° | 7.2
4: C5-C6-C7-C8 -134°; C6-C7-C9-C10 -109°; C10-C11-C12-F13 -119°; C20-C21-S22-H35 157° | 7.2
5: C5-C6-C7-C8 -102°; C6-C7-C9-C10 98°; C10-C11-C12-F13 1°; C20-C21-S22-H35 -136° | 8.6

**Cc1cccc([C@H](/C=N/O)Cc2cncc3cnccc23)c1**

1: C5-C6-C7-C8 -139°; C6-C7-C8-N9 -121°; C8-N9-O10-H31 179°; C6-C7-C11-C12 -64°; C7-C11-C12-C13 -86° | 0.0
2: C5-C6-C7-C8 -125°; C6-C7-C8-N9 130°; C8-N9-O10-H31 178°; C6-C7-C11-C12 -59°; C7-C11-C12-C13 102° | 4.4
3: C5-C6-C7-C8 41°; C6-C7-C8-N9 121°; C8-N9-O10-H31 179°; C6-C7-C11-C12 -66°; C7-C11-C12-C13 -86° | 4.8
4: C5-C6-C7-C8 -128°; C6-C7-C8-N9 -110°; C8-N9-O10-H31 178°; C6-C7-C11-C12 -160°; C7-C11-C12-C13 -105° | 5.3
5: C5-C6-C7-C8 55°; C6-C7-C8-N9 -109°; C8-N9-O10-H31 178°; C6-C7-C11-C12 -161°; C7-C11-C12-C13 -104° | 5.5

**Cc1cccc([C@H](/C=N\O)Cc2cncc3cnccc23)c1**

1: C5-C6-C7-C8 69°; C6-C7-C8-N9 138°; C8-N9-O10-H31 180°; C6-C7-C11-C12 -171°; C7-C11-C12-C13 -101° | 0.0
2: C5-C6-C7-C8 -111°; C6-C7-C8-N9 139°; C8-N9-O10-H31 -180°; C6-C7-C11-C12 -170°; C7-C11-C12-C13 -101° | 0.1
3: C5-C6-C7-C8 46°; C6-C7-C8-N9 -91°; C8-N9-O10-H31 -179°; C6-C7-C11-C12 -69°; C7-C11-C12-C13 -87° | 3.3
4: C5-C6-C7-C8 -118°; C6-C7-C8-N9 139°; C8-N9-O10-H31 -179°; C6-C7-C11-C12 -173°; C7-C11-C12-C13 86° | 5.0